**Isomers (computed, isolated molecules, 298.15 K)**

C4H8OS2 (±0.17 kcal/mol):

isomer,enthalpy above the lowest of these (kcal/mol)
C[S@@](=O)/C=C\CS,1.7
C[S@@](=O)/C=C/CS,0.0

C10H12N6S (±0.7 kcal/mol):

isomer,enthalpy above the lowest of these (kcal/mol)
CSc1ccc(Cc2cnc(CN)nn2)nn1,0.0
CS[C@@H](CCc1cnncn1)c1cncnn1,7.8

C13H27ClFN3O2 (±0.3 kcal/mol):

isomer,enthalpy above the lowest of these (kcal/mol)
CN(C)C[C@@H](F)O[C@H]1CCCN(CO)CC[C@@]1(Cl)CN,0.4
CN(C)C[C@@H](F)O[C@@H]1CCCN(CO)CC[C@@]1(Cl)CN,2.2
CN(C)C[C@@H](F)O[C@@H]1CCCN(CO)CC[C@]1(Cl)CN,1.8
CN(C)C[C@@H](F)O[C@H]1CCCN(CO)CC[C@]1(Cl)CN,0.0

C16H22F3N3O (±1 kcal/mol):

isomer,enthalpy above the lowest of these (kcal/mol)
Cc1c(NC(=O)NC2(C(C)C)CCCC2)ccnc1C(F)(F)F,0.0
COc1ccnnc1[C@@H]([C@@H]1CC[C@H]2CCCN[C@H]2C1)C(F)(F)F,46.5
Cc1cnc(C[C@@]2(OC(F)(F)F)CNC[C@@H]3CCCC[C@@H]32)nc1,16.1
NCc1ncccc1[C@@H](O)N1CC[C@@H]2CC[C@@H](C(F)(F)F)[C@@H]2C1,19.1